**Proton affinities, computed (isolated molecules, 298.15 K, from a machine-learned potential, ±0.4 kcal/mol)**

NCCC(Cl)CN:

| ion formed | atom | proton affinity (kcal/mol) |
| --- | --- | --- |
| NCCC(Cl)C[NH3+] | N | 233.8 |
| NCC(Cl)CC[NH3+] | N | 232.2 |

O=C(O)CC(Cl)Cl:

| ion formed | atom | proton affinity (kcal/mol) |
| --- | --- | --- |
| OC(=[OH+])CC(Cl)Cl | O | 189.4 |

O=CC(Cl)CCCO:

| ion formed | atom | proton affinity (kcal/mol) |
| --- | --- | --- |
| O=CC(Cl)CCC[OH2+] | O | 203.0 |
| OCCCC(Cl)C=[OH+] | O | 201.9 |

O=CCC(Cl)C(F)F:

| ion formed | atom | proton affinity (kcal/mol) |
| --- | --- | --- |
| [OH+]=CCC(Cl)C(F)F | O | 186.0 |

OC(Cl)CCl:

| ion formed | atom | proton affinity (kcal/mol) |
| --- | --- | --- |
| [OH2+]C(Cl)CCl | O | 174.1 |

OCC(S)Cl:

| ion formed | atom | proton affinity (kcal/mol) |
| --- | --- | --- |
| OCC([SH2+])Cl | S | 184.3 |
| [OH2+]CC(S)Cl | O | 182.5 |

OCC([SiH3])Cl:

| ion formed | atom | proton affinity (kcal/mol) |
| --- | --- | --- |
| [OH2+]CC([SiH3])Cl | O | 185.5 |